Enthalpies of isomers of C6H10OS, calculated (isolated molecules, 298.15 K, from a machine-learned potential, ±0.008 eV):

{"isomer": "C=C[C@H](O)/C=C\\SC", "relative_enthalpy_ev": 0.000}
{"isomer": "C=C[C@H](O)/C=C/SC", "relative_enthalpy_ev": 0.021}